Calculated forces (kcal/mol/Å, ±0.2) and positions (Å), distorted molecules. Atoms in the order of the SMILES, hydrogens last

C=CON=O:

Energy above the relaxed shape: 6.6 kcal/mol

C1: force (66.3, -70.7, -126.6); at (-1.038, 1.128, 0.365)
C2: force (-30.3, 33.2, 16.5); at (-0.118, 0.112, 0.374)
O3: force (-8.4, 9.4, 0.3); at (0.409, -0.453, -0.763)
N4: force (2.2, -2.5, 1.3); at (1.372, -1.476, -0.395)
O5: force (-1.2, 1.3, 0.7); at (1.831, -1.964, -1.345)
H6: force (1.9, -3.0, 31.9); at (-1.334, 1.478, -0.661)
H7: force (-32.7, 34.6, 76.4); at (-1.404, 1.519, 1.198)
H8: force (2.3, -2.4, -0.4); at (0.251, -0.312, 1.297)

N#CCCCc1ccc([N+](=O)[O-])cc1:

Energy above the relaxed shape: 12.0 kcal/mol

N1: force (0.3, -0.5, 1.4); at (2.832, 0.780, 2.690)
C2: force (-0.5, 0.4, -1.9); at (2.512, 1.164, 1.647)
C3: force (1.2, 4.4, 3.1); at (2.047, 1.641, 0.344)
C4: force (10.7, 62.9, 41.8); at (0.716, 2.390, 0.458)
C5: force (0.6, 4.0, 3.1); at (-0.390, 1.554, 1.107)
C6: force (0.2, -0.4, -2.0); at (-0.645, 0.270, 0.366)
C7: force (0.7, 0.4, 0.7); at (-0.165, -0.946, 0.854)
C8: force (-0.2, -0.2, 0.0); at (-0.356, -2.126, 0.145)
C9: force (0.0, 0.0, -0.2); at (-1.036, -2.069, -1.060)
N10: force (-0.4, -0.5, -0.9); at (-1.240, -3.308, -1.819)
O11: force (-0.1, 0.3, -0.1); at (-0.820, -4.347, -1.331)
O12: force (0.4, 0.1, 1.1); at (-1.815, -3.226, -2.895)
C13: force (-0.2, -0.2, 0.0); at (-1.531, -0.880, -1.576)
C14: force (0.5, 0.7, 0.7); at (-1.330, 0.285, -0.852)
H15: force (-0.5, -0.4, 0.2); at (2.814, 2.285, -0.084)
H16: force (-1.0, 0.1, -0.3); at (1.942, 0.774, -0.309)
H17: force (-12.1, -75.0, -48.3); at (0.892, 3.484, 1.153)
H18: force (0.5, 4.0, 2.1); at (0.415, 2.686, -0.548)
H19: force (-0.1, 0.0, -0.1); at (-0.115, 1.331, 2.138)
H20: force (0.1, 0.0, 0.0); at (-1.303, 2.149, 1.136)
H21: force (-0.2, -0.1, -0.4); at (0.369, -0.969, 1.795)
H22: force (-0.1, 0.2, 0.1); at (0.009, -3.073, 0.508)
H23: force (-0.1, -0.1, -0.1); at (-2.059, -0.884, -2.516)
H24: force (-0.1, -0.1, -0.1); at (-1.715, 1.221, -1.236)

C1=C(Cc2ccccc2)CC1:

Energy above the relaxed shape: 67.3 kcal/mol

C1: force (0.0, 0.2, 0.1); at (0.907, 0.974, -1.359)
C2: force (-0.1, -0.4, 0.1); at (0.215, 1.529, -0.352)
C3: force (0.5, 0.5, -0.5); at (-0.551, 0.990, 0.810)
C4: force (-0.2, 1.9, 0.6); at (-0.549, -0.513, 0.838)
C5: force (-23.4, 27.0, -15.2); at (-1.532, -1.237, 0.164)
C6: force (-112.7, 111.0, -72.3); at (-1.506, -2.626, 0.147)
C7: force (8.2, -355.7, -3.0); at (-0.498, -2.988, 0.808)
C8: force (107.2, 113.9, 74.0); at (0.495, -2.601, 1.478)
C9: force (22.0, 27.1, 15.2); at (0.465, -1.211, 1.492)
C10: force (0.2, 0.7, 0.1); at (0.482, 2.950, -0.806)
C11: force (0.3, 0.2, 0.0); at (1.287, 2.304, -1.977)
H12: force (0.0, 0.2, 0.0); at (1.117, -0.051, -1.633)
H13: force (-0.2, 0.0, 0.1); at (-1.578, 1.363, 0.764)
H14: force (-0.1, -0.1, 0.1); at (-0.123, 1.385, 1.735)
H15: force (-0.2, 4.7, 0.1); at (-2.321, -0.705, -0.351)
H16: force (9.5, -7.6, 6.2); at (-2.278, -3.172, -0.378)
H17: force (-1.6, 80.2, 0.7); at (-0.471, -4.394, 0.795)
H18: force (-9.2, -7.9, -6.3); at (1.287, -3.127, 1.994)
H19: force (0.2, 4.9, 0.3); at (1.236, -0.659, 2.015)
H20: force (0.2, -0.1, 0.1); at (-0.398, 3.517, -1.114)
H21: force (-0.3, -0.4, -0.3); at (1.075, 3.559, -0.122)
H22: force (-0.2, -0.2, 0.1); at (2.351, 2.538, -1.978)
H23: force (-0.1, 0.0, -0.1); at (0.880, 2.499, -2.968)

COC(=O)[C@H]1C=C[C@@H](C(F)(F)F)C=C1:

Energy above the relaxed shape: 27.9 kcal/mol

C1: force (-22.5, 5.1, 77.2); at (-2.571, 2.560, 1.515)
O2: force (-66.5, -68.4, -22.5); at (-2.041, 1.304, 1.331)
C3: force (129.3, 79.8, 27.4); at (-0.793, 1.071, 1.318)
O4: force (-65.3, -61.8, -15.8); at (0.081, 1.984, 1.515)
C5: force (20.1, 13.9, -31.1); at (-0.361, -0.367, 1.117)
C6: force (-87.7, -6.3, 2.1); at (-0.923, -0.873, -0.159)
C7: force (25.2, 10.9, 5.2); at (-0.275, -1.410, -1.170)
C8: force (48.5, -33.7, -17.3); at (1.199, -1.485, -1.164)
C9: force (4.9, -35.5, 10.1); at (1.857, -0.800, -2.344)
F10: force (-20.7, -6.4, -47.4); at (1.400, -1.357, -3.431)
F11: force (8.5, 19.7, -3.1); at (1.618, 0.485, -2.380)
F12: force (-8.8, 18.5, 11.7); at (3.193, -1.060, -2.391)
C13: force (-61.4, 18.3, 89.2); at (1.880, -0.951, 0.015)
C14: force (37.3, -9.9, -29.9); at (1.132, -0.468, 1.075)
H15: force (-3.5, 19.3, -14.9); at (-2.231, 2.820, 2.534)
H16: force (16.0, -17.2, -6.3); at (-3.677, 2.582, 1.537)
H17: force (23.4, 47.3, -38.3); at (-2.228, 3.168, 0.773)
H18: force (-12.7, -12.8, 16.3); at (-0.721, -0.931, 1.945)
H19: force (42.7, -1.6, 1.0); at (-2.072, -0.837, -0.217)
H20: force (-16.0, -3.8, -12.5); at (-0.733, -1.794, -2.043)
H21: force (-8.4, 24.0, 6.1); at (1.519, -2.566, -1.332)
H22: force (13.8, -0.4, -9.2); at (2.927, -1.043, 0.188)
H23: force (3.7, 0.9, 1.9); at (1.643, -0.108, 1.952)

C[S@@](=O)CO/C=C\C=O:

Energy above the relaxed shape: 27.6 kcal/mol

C1: force (-0.7, 0.9, 0.1); at (-1.963, -1.309, 0.325)
S2: force (-7.7, -1.0, -1.9); at (-2.272, 0.458, 0.278)
O3: force (4.2, 2.5, 6.4); at (-1.695, 1.028, 1.519)
C4: force (-80.4, 7.1, -37.7); at (-1.078, 0.835, -1.049)
O5: force (151.6, 32.9, 100.2); at (0.052, 0.183, -1.005)
C6: force (-13.5, -48.2, -42.3); at (0.956, 0.970, 0.104)
C7: force (-18.5, -0.2, -10.9); at (2.159, 0.512, 0.478)
C8: force (5.5, -9.4, -3.4); at (2.741, -0.726, -0.033)
O9: force (-3.8, 3.3, 0.1); at (3.834, -1.137, 0.302)
H10: force (0.5, 0.0, 0.2); at (-2.267, -1.755, -0.621)
H11: force (-0.1, 0.1, 0.0); at (-2.570, -1.700, 1.136)
H12: force (-0.4, -0.2, -0.4); at (-0.907, -1.477, 0.521)
H13: force (5.4, 1.3, 1.6); at (-1.064, 1.924, -1.118)
H14: force (-29.9, 11.9, -5.2); at (-1.451, 0.403, -1.976)
H15: force (-11.4, -4.3, -8.7); at (0.520, 1.872, 0.511)
H16: force (0.0, 1.9, 1.1); at (2.726, 1.078, 1.199)
H17: force (-0.7, 1.3, 0.5); at (2.130, -1.288, -0.756)

C[Si](C)(C)CC(=N)OCC(N)=O:

Energy above the relaxed shape: 5.4 kcal/mol

C1: force (-0.1, -0.2, 0.1); at (0.603, -0.376, 2.197)
Si2: force (0.5, 0.6, -0.1); at (-0.477, 0.877, 1.336)
C3: force (0.2, 0.4, 0.2); at (-0.863, 2.301, 2.478)
C4: force (-0.6, -0.5, 0.3); at (-2.040, 0.074, 0.727)
C5: force (-3.2, 1.0, -0.4); at (0.498, 1.593, -0.130)
C6: force (40.0, -5.3, 13.0); at (0.947, 0.534, -1.073)
N7: force (-109.5, -40.1, -85.6); at (2.127, -0.023, -1.065)
O8: force (12.3, -2.9, 3.0); at (-0.055, 0.175, -1.897)
C9: force (1.3, -1.1, -0.7); at (0.215, -0.803, -2.907)
C10: force (-1.1, -1.8, -0.2); at (-0.036, -2.230, -2.437)
N11: force (0.4, 2.2, -0.9); at (0.666, -2.607, -1.341)
O12: force (0.7, 0.9, 0.4); at (-0.817, -2.954, -3.026)
H13: force (-0.1, 0.0, 0.1); at (0.084, -0.807, 3.054)
H14: force (0.0, 0.0, 0.0); at (0.864, -1.193, 1.523)
H15: force (0.2, 0.1, 0.0); at (1.529, 0.072, 2.561)
H16: force (-0.2, -0.2, -0.2); at (0.048, 2.785, 2.834)
H17: force (-0.2, -0.1, 0.2); at (-1.417, 1.956, 3.351)
H18: force (0.0, 0.0, -0.1); at (-1.470, 3.057, 1.978)
H19: force (-0.1, 0.1, 0.0); at (-1.819, -0.775, 0.080)
H20: force (0.3, 0.1, -0.3); at (-2.636, -0.288, 1.568)
H21: force (0.1, 0.0, -0.1); at (-2.653, 0.774, 0.159)
H22: force (-0.4, -0.4, -0.3); at (1.366, 2.125, 0.262)
H23: force (-0.2, 0.3, 0.5); at (-0.141, 2.307, -0.653)
H24: force (59.2, 46.9, 70.1); at (2.711, 0.359, -0.446)
H25: force (0.1, 0.2, 0.3); at (1.244, -0.699, -3.251)
H26: force (0.0, 0.0, 0.0); at (-0.485, -0.600, -3.709)
H27: force (0.6, 0.2, 0.6); at (1.443, -2.031, -1.049)
H28: force (0.0, -0.3, 0.2); at (0.612, -3.572, -1.071)

FC(F)(F)c1ccc(Cc2cccc(Br)c2)cc1:

Energy above the relaxed shape: 6.7 kcal/mol

F1: force (0.0, 0.1, -0.5); at (-2.171, 4.751, -0.825)
C2: force (-1.1, 0.1, 1.6); at (-1.883, 3.762, -1.675)
F3: force (0.5, 0.0, 0.2); at (-2.927, 3.645, -2.510)
F4: force (0.1, -0.2, -0.1); at (-0.844, 4.163, -2.418)
C5: force (1.1, -5.5, 4.3); at (-1.594, 2.471, -0.971)
C6: force (-0.2, 0.3, 0.1); at (-1.056, 1.413, -1.703)
C7: force (-2.6, 3.7, 4.7); at (-0.800, 0.206, -1.077)
C8: force (-13.8, 16.2, 34.1); at (-1.081, 0.030, 0.282)
C9: force (1.6, -3.0, -2.3); at (-0.801, -1.293, 0.950)
C10: force (-0.7, 0.0, 0.2); at (0.646, -1.709, 0.836)
C11: force (0.4, 1.0, 0.8); at (1.658, -0.882, 1.326)
C12: force (-0.3, -0.2, -0.2); at (2.989, -1.258, 1.223)
C13: force (-0.9, -0.2, 0.1); at (3.339, -2.465, 0.622)
C14: force (0.9, 0.3, 0.0); at (2.328, -3.279, 0.136)
Br15: force (0.0, 0.1, 0.0); at (2.773, -4.922, -0.685)
C16: force (-0.4, -0.8, -0.4); at (0.990, -2.916, 0.236)
C17: force (32.5, 17.6, -157.2); at (-1.633, 1.088, 1.081)
C18: force (-0.3, -21.8, 32.1); at (-1.875, 2.317, 0.378)
H19: force (0.1, 0.0, -0.4); at (-0.835, 1.542, -2.752)
H20: force (-0.2, 0.0, 1.2); at (-0.370, -0.612, -1.641)
H21: force (0.2, -0.5, 0.2); at (-1.430, -2.065, 0.502)
H22: force (0.2, -0.3, 0.0); at (-1.082, -1.226, 2.002)
H23: force (0.2, -0.6, -0.4); at (1.398, 0.065, 1.784)
H24: force (0.0, 0.1, 0.0); at (3.766, -0.612, 1.607)
H25: force (0.6, -0.2, -0.1); at (4.371, -2.765, 0.534)
H26: force (0.2, 0.2, 0.1); at (0.223, -3.572, -0.152)
H27: force (-17.5, -9.5, 84.1); at (-1.834, 0.976, 2.050)
H28: force (-0.6, 3.1, -2.4); at (-2.285, 3.139, 0.944)

COCNC(=O)NB(O)O:

Energy above the relaxed shape: 6.6 kcal/mol

C1: force (-6.7, -39.6, -37.6); at (2.191, -2.622, 0.657)
O2: force (-12.9, 29.6, 7.8); at (1.272, -1.590, 0.699)
C3: force (10.5, -32.1, -24.5); at (0.604, -1.375, -0.530)
N4: force (24.3, -13.1, 3.8); at (-0.255, -0.249, -0.502)
C5: force (-25.7, 32.9, -7.4); at (0.319, 0.951, -0.768)
O6: force (14.3, -9.1, 0.6); at (1.371, 1.131, -1.329)
N7: force (27.9, 13.9, -10.3); at (-0.491, 2.068, -0.483)
B8: force (-37.4, -25.0, 24.0); at (-1.710, 2.222, 0.181)
O9: force (62.7, 1.7, -35.7); at (-2.394, 1.096, 0.686)
O10: force (25.8, 10.7, -16.1); at (-2.216, 3.472, 0.326)
H11: force (17.4, 24.4, 6.2); at (1.658, -3.605, 0.394)
H12: force (3.5, 3.8, 7.9); at (2.643, -2.748, 1.623)
H13: force (-8.8, -3.2, 12.9); at (2.968, -2.441, -0.124)
H14: force (2.0, 4.3, 1.4); at (-0.003, -2.271, -0.746)
H15: force (-13.2, 3.0, 19.6); at (1.339, -1.270, -1.374)
H16: force (-7.3, 5.2, 4.8); at (-1.057, -0.297, 0.092)
H17: force (-10.7, -20.9, 6.3); at (-0.015, 2.932, -0.787)
H18: force (-42.2, 12.2, 22.7); at (-3.189, 1.225, 1.128)
H19: force (-23.7, 1.3, 13.6); at (-3.019, 3.540, 0.798)